Vibrations (computed, gas phase, harmonic)

CC/C(Nc1nnns1)=C(\C[C@H]1CCCC[C@@H]1CN)C(F)F, C14H23F2N5S:

Frequencies (harmonic, cm-1): 20, 24, 30, 36, 56, 71, 74, 84, 92, 100, 126, 163, 169, 185, 208, 235, 248, 269, 274, 306, 322, 330, 350, 372, 384, 390, 415, 447, 489, 508, 527, 533, 544, 568, 586, 598, 624, 656, 677, 716, 729, 782, 794, 815, 823, 849, 857, 874, 897, 921, 946, 947, 953, 988, 1011, 1043, 1051, 1062, 1078, 1086, 1088, 1097, 1107, 1119, 1126, 1129, 1154, 1164, 1188, 1223, 1235, 1251, 1266, 1286, 1292, 1302, 1309, 1326, 1332, 1333, 1341, 1355, 1368, 1378, 1381, 1385, 1391, 1394, 1397, 1397, 1412, 1421, 1422, 1438, 1484, 1488, 1490, 1494, 1496, 1504, 1506, 1508, 1514, 1558, 1664, 1706, 2965, 2989, 3003, 3012, 3018, 3025, 3036, 3044, 3048, 3070, 3072, 3073, 3075, 3080, 3098, 3102, 3120, 3125, 3130, 3144, 3506, 3590, 3596
Zero-point energy: 990 kJ/mol
Entropy at 298.15 K (vibrations below 60 cm^-1 counted as 60): 663.2 J/(mol K)
Rotational constants (GHz): 0.533, 0.118, 0.113

OCCCOC(=S)CCF, C6H11FO2S:

Frequencies (harmonic, cm-1): 48, 51, 68, 103, 133, 165, 192, 240, 285, 354, 386, 417, 437, 479, 546, 675, 728, 821, 874, 906, 926, 970, 1014, 1043, 1082, 1098, 1117, 1135, 1209, 1228, 1243, 1264, 1273, 1296, 1346, 1370, 1390, 1407, 1420, 1425, 1441, 1468, 1471, 1506, 1517, 1520, 2996, 3042, 3054, 3072, 3072, 3096, 3100, 3110, 3132, 3141, 3824
Zero-point energy: 453 kJ/mol
Entropy at 298.15 K (vibrations below 60 cm^-1 counted as 60): 445.9 J/(mol K)
Rotational constants (GHz): 1.357, 0.841, 0.569

CC#CCO[SiH2]c1cccs1, C8H10OSSi:

Frequencies (harmonic, cm-1): 6, 15, 20, 56, 67, 146, 159, 194, 202, 305, 335, 357, 416, 495, 522, 581, 602, 675, 726, 750, 765, 773, 786, 852, 871, 906, 924, 968, 1027, 1030, 1056, 1060, 1080, 1107, 1119, 1175, 1245, 1293, 1361, 1403, 1419, 1445, 1490, 1493, 1505, 1538, 2255, 2287, 2316, 3034, 3050, 3100, 3124, 3127, 3202, 3223, 3250
Zero-point energy: 408 kJ/mol
Entropy at 298.15 K (vibrations below 60 cm^-1 counted as 60): 478.9 J/(mol K)
Rotational constants (GHz): 1.272, 0.519, 0.426

COc1cc([C@H](O)c2csc(NN)n2)ccc1CCO[Si](C)(C)C, C16H25N3O3SSi:

Frequencies (harmonic, cm-1): 11, 17, 24, 28, 34, 45, 68, 85, 90, 96, 134, 137, 150, 152, 160, 170, 178, 184, 199, 207, 211, 221, 230, 252, 256, 277, 289, 306, 311, 319, 355, 379, 386, 438, 457, 475, 500, 524, 542, 554, 564, 614, 618, 637, 660, 672, 686, 690, 701, 713, 733, 746, 759, 766, 775, 777, 795, 805, 827, 854, 862, 864, 870, 882, 904, 929, 938, 974, 992, 1056, 1065, 1082, 1096, 1120, 1152, 1154, 1161, 1183, 1186, 1222, 1227, 1241, 1248, 1288, 1289, 1291, 1294, 1303, 1311, 1316, 1328, 1334, 1346, 1358, 1364, 1416, 1434, 1443, 1455, 1460, 1460, 1461, 1467, 1469, 1478, 1487, 1497, 1505, 1517, 1526, 1551, 1580, 1588, 1633, 1664, 1694, 2982, 3013, 3020, 3023, 3026, 3032, 3058, 3067, 3088, 3104, 3107, 3110, 3113, 3113, 3115, 3122, 3149, 3172, 3198, 3216, 3258, 3486, 3552, 3601, 3781
Zero-point energy: 1049 kJ/mol
Entropy at 298.15 K (vibrations below 60 cm^-1 counted as 60): 749.9 J/(mol K)
Rotational constants (GHz): 0.611, 0.064, 0.062

C=CCNC(=O)CCN, C6H12N2O:

Frequencies (harmonic, cm-1): 29, 54, 80, 114, 181, 205, 278, 298, 343, 361, 453, 494, 574, 641, 700, 754, 827, 854, 914, 935, 938, 962, 1006, 1026, 1031, 1104, 1120, 1159, 1181, 1273, 1306, 1311, 1313, 1319, 1374, 1386, 1431, 1460, 1466, 1477, 1520, 1588, 1658, 1694, 1734, 3013, 3036, 3062, 3083, 3116, 3116, 3141, 3167, 3235, 3497, 3503, 3588
Zero-point energy: 481 kJ/mol
Entropy at 298.15 K (vibrations below 60 cm^-1 counted as 60): 419.6 J/(mol K)
Rotational constants (GHz): 2.516, 0.917, 0.733

CC(=O)O[SiH2]OCO, C3H8O4Si:

Frequencies (harmonic, cm-1): 63, 83, 98, 111, 140, 161, 200, 312, 401, 532, 596, 612, 628, 696, 761, 782, 805, 920, 966, 984, 1046, 1077, 1078, 1108, 1148, 1299, 1320, 1417, 1442, 1465, 1477, 1487, 1540, 1761, 2306, 2335, 3050, 3067, 3141, 3143, 3186, 3754
Zero-point energy: 314 kJ/mol
Entropy at 298.15 K (vibrations below 60 cm^-1 counted as 60): 409.9 J/(mol K)
Rotational constants (GHz): 2.812, 1.245, 0.969